# Reaction energies, calculated (isolated molecules, 298.15 K, machine-learned potential, ±0.03 eV)

| reaction | type | heat of reaction (eV) | ΔG (eV) |
| --- | --- | --- | --- |
| CCO + CCc1cscn1 -> OCCCc1cscn1 + C | reverse of the exchange of groups with methane | -0.230 | -0.088 |
| O=[N+]([O-])c1scnc1CCCO + O -> OCCCc1cscn1 + O[N+](=O)[O-] | reverse of the nitration of the aromatic ring with nitric acid | 1.026 | 0.963 |
| C#C + CCCC(=O)N(C)C -> C#CCCC(=O)N(C)C + C | reverse of the exchange of groups with methane | -0.329 | -0.345 |
| C=CCCC(=O)N(C)C -> C#CCCC(=O)N(C)C + [H][H] | reverse of the hydrogenation of the C#C bond to C=C | 1.720 | 1.323 |
| C#CC1(Cl)CCCCC1C(=O)OC + Cl -> C#CC1CCCCC1C(=O)OC + ClCl | reverse of the chlorination of a saturated carbon | 1.162 | 1.121 |
| C#CC1CCCCC1C + COC=O -> C#CC1CCCCC1C(=O)OC + C | reverse of the exchange of groups with methane | -0.361 | -0.276 |